Computed positions (Å) and forces (eV/Å, ±0.009), a distorted molecule. Atoms in the order of the SMILES, hydrogens last

Clc1ccc([C@H]2C[C@H]2Cc2ccccc2)cc1:

Energy above the relaxed shape: 0.837 eV

atom x y z Fx Fy Fz
Cl1 -4.826 -1.188 0.329 -0.281 0.008 0.083
C2 -3.213 -1.235 -0.236 2.701 -1.684 2.138
C3 -2.840 -0.629 -1.395 -1.334 1.399 -1.855
C4 -1.550 -0.628 -1.916 0.714 -2.837 4.690
C5 -0.534 -1.306 -1.127 -1.766 1.605 -1.785
C6 0.865 -1.270 -1.524 2.113 -0.732 -0.145
C7 1.406 -0.559 -2.746 1.136 -0.831 1.051
C8 1.763 -0.018 -1.384 -0.133 -1.475 -0.193
C9 1.145 1.240 -0.900 0.107 0.205 0.282
C10 1.002 1.319 0.587 -1.827 -0.573 1.152
C11 -0.281 1.197 1.225 1.675 0.376 -1.121
C12 -0.395 1.215 2.594 0.427 0.139 0.189
C13 0.749 1.331 3.385 0.472 -0.054 -0.704
C14 2.027 1.429 2.792 -2.764 -0.241 0.140
C15 2.101 1.413 1.421 1.803 0.235 -1.237
C16 -0.898 -1.932 0.055 -0.020 -0.075 0.428
C17 -2.174 -1.929 0.563 -1.701 2.827 -4.613
H18 -3.639 -0.094 -1.957 0.661 -0.462 0.381
H19 -1.326 -0.187 -2.796 0.610 1.333 -2.568
H20 1.452 -2.186 -1.277 -0.744 0.710 -0.205
H21 2.183 -1.077 -3.302 -0.223 0.145 0.082
H22 0.770 0.030 -3.325 -0.997 0.761 -0.819
H23 2.774 -0.251 -1.040 -0.365 0.228 0.013
H24 1.775 2.035 -1.232 0.402 0.864 -0.270
H25 0.187 1.374 -1.371 -0.473 0.090 -0.160
H26 -1.154 1.133 0.615 -0.475 -0.122 -0.357
H27 -1.379 1.165 3.025 -0.100 -0.075 0.262
H28 0.641 1.332 4.441 0.046 0.051 0.733
H29 2.861 1.513 3.405 1.392 0.130 0.786
H30 3.101 1.497 0.942 -0.706 -0.060 0.373
H31 -0.115 -2.393 0.620 0.317 -0.298 0.296
H32 -2.487 -2.385 1.400 -0.668 -1.586 2.956